Distorted molecules: computed positions (Å) and forces (eV/Å, ±0.009); atoms in the order of the SMILES, hydrogens last

CC#C[C@H](O)[C@H](O)Cc1ccc(F)cc1:

Energy above the relaxed shape: 3.316 eV

atom x y z Fx Fy Fz
C1 0.066 0.516 4.156 -0.026 -0.026 -0.025
C2 -0.198 1.003 2.806 -2.232 4.060 -11.142
C3 -0.473 1.492 1.470 5.042 -8.819 25.088
C4 -0.697 1.889 0.335 -2.261 4.370 -11.945
O5 -1.729 1.150 -0.312 -0.695 -0.104 -0.913
C6 0.568 1.934 -0.539 0.297 0.258 -0.707
O7 0.186 2.296 -1.849 0.046 -0.013 -0.031
C8 1.414 0.654 -0.530 -0.018 -0.015 0.040
C9 0.693 -0.581 -0.996 -0.017 -0.029 0.016
C10 0.200 -1.513 -0.079 0.007 -0.013 0.002
C11 -0.513 -2.633 -0.497 0.010 0.011 0.026
C12 -0.720 -2.812 -1.851 0.013 0.007 -0.047
F13 -1.404 -3.891 -2.267 -0.009 -0.006 -0.003
C14 -0.236 -1.923 -2.794 0.003 0.005 0.031
C15 0.472 -0.809 -2.356 -0.010 -0.012 -0.013
H16 -0.845 0.523 4.750 -0.044 0.014 0.032
H17 0.452 -0.502 4.132 0.024 -0.024 -0.007
H18 0.802 1.146 4.651 0.022 0.035 -0.008
H19 -1.083 2.907 0.386 -0.115 0.355 -0.454
H20 -1.518 0.215 -0.237 0.040 -0.074 0.078
H21 1.197 2.742 -0.159 -0.037 -0.012 0.000
H22 -0.658 1.857 -2.009 -0.003 -0.001 0.007
H23 2.267 0.845 -1.182 -0.028 0.028 0.015
H24 1.798 0.500 0.479 -0.007 -0.003 -0.011
H25 0.368 -1.355 0.979 -0.003 0.006 -0.010
H26 -0.897 -3.357 0.206 0.001 -0.004 -0.001
H27 -0.412 -2.107 -3.843 -0.002 0.000 -0.008
H28 0.856 -0.103 -3.078 0.002 0.004 -0.008

N#C/N=C\C=C\c1cccs1:

Energy above the relaxed shape: 6.747 eV

atom x y z Fx Fy Fz
N1 3.708 -3.015 0.182 -1.965 -0.836 -0.905
C2 2.656 -3.315 -0.274 -0.719 1.096 -0.092
N3 1.400 -3.630 -0.827 -1.282 1.844 0.541
C4 0.378 -2.723 -0.838 8.867 2.091 3.182
C5 0.568 -1.180 -0.276 -9.361 -6.970 -5.269
C6 -0.636 -0.566 -0.466 20.934 8.892 12.007
C7 -0.591 0.926 0.160 -2.106 -5.142 -3.359
C8 -1.747 1.601 0.026 0.649 3.947 1.732
C9 -1.427 2.948 0.504 -0.579 3.472 1.971
C10 -0.098 3.251 1.082 -9.820 -15.820 -7.763
S11 0.768 1.711 0.628 1.291 2.053 1.721
H12 -0.497 -3.028 -1.202 -3.397 -1.183 -1.482
H13 1.446 -0.968 0.037 5.416 2.006 2.429
H14 -1.354 -0.743 -0.835 -16.852 -5.130 -8.733
H15 -2.754 1.293 -0.259 0.626 -0.088 -0.037
H16 -2.248 3.811 0.559 1.812 -2.009 -0.150
H17 0.310 3.974 1.340 6.488 11.780 4.204